## Bond lengths and angles, computed (isolated molecules, atoms numbered as in the SMILES, hydrogens last)

### CP(C)[C@@H]1CC[C@@H](/C=N/O)C[C@H]1S(C)(=O)=O

bond     length (Å)
C1-P2    1.833
P2-C3    1.839
P2-C4    1.871
C4-C5    1.531
C5-C6    1.522
C6-C7    1.526
C7-C8    1.493
C8=N9    1.272
N9-O10   1.403
C7-C11   1.528
C11-C12  1.535
C12-S13  1.818
S13-C14  1.766
S13=O15  1.437
S13=O16  1.437
C12-C4   1.537
C1-H17   1.091
C1-H18   1.089
C1-H19   1.089
C3-H20   1.090
C3-H21   1.090
C3-H22   1.089
C4-H23   1.095
C5-H24   1.091
C5-H25   1.093
C6-H26   1.091
C6-H27   1.094
C7-H28   1.094
C8-H29   1.089
O10-H30  0.959
C11-H31  1.095
C11-H32  1.087
C12-H33  1.095
C14-H34  1.087
C14-H35  1.085
C14-H36  1.088

angle       value (degrees)
C1-P2-C3    99.9
C1-P2-C4    98.9
C3-P2-C4    103.0
P2-C4-C5    113.5
P2-C4-C12   114.4
C5-C4-C12   110.0
C4-C5-C6    112.6
C5-C6-C7    110.0
C6-C7-C8    111.1
C6-C7-C11   110.0
C8-C7-C11   109.8
C7-C8-N9    119.8
C8-N9-O10   110.7
C7-C11-C12  112.2

### CP(C)[C@@H]1CC[C@H](/C=N/O)C[C@H]1S(C)(=O)=O

bond     length (Å)
C1-P2    1.839
P2-C3    1.837
P2-C4    1.867
C4-C5    1.534
C5-C6    1.524
C6-C7    1.530
C7-C8    1.492
C8=N9    1.273
N9-O10   1.405
C7-C11   1.532
C11-C12  1.530
C12-S13  1.798
S13-C14  1.770
S13=O15  1.436
S13=O16  1.437
C12-C4   1.539
C1-H17   1.090
C1-H18   1.091
C1-H19   1.089
C3-H20   1.088
C3-H21   1.090
C3-H22   1.092
C4-H23   1.094
C5-H24   1.091
C5-H25   1.090
C6-H26   1.091
C6-H27   1.095
C7-H28   1.090
C8-H29   1.090
O10-H30  0.959
C11-H31  1.094
C11-H32  1.091
C12-H33  1.094
C14-H34  1.087
C14-H35  1.085
C14-H36  1.088

angle       value (degrees)
C1-P2-C3    98.1
C1-P2-C4    98.8
C3-P2-C4    99.0
P2-C4-C5    112.4
P2-C4-C12   108.8
C5-C4-C12   111.6
C4-C5-C6    112.7
C5-C6-C7    110.7
C6-C7-C8    110.8
C6-C7-C11   109.8
C8-C7-C11   109.1
C7-C8-N9    119.9
C8-N9-O10   110.7
C7-C11-C12  114.2

### CP(C)[C@@H]1CC[C@H](/C=N\c2ccc3c(c2)CCCCC3)O1

bond     length (Å)
C1-P2    1.834
P2-C3    1.837
P2-C4    1.852
C4-C5    1.544
C5-C6    1.529
C6-C7    1.525
C7-C8    1.501
C8=N9    1.271
N9-C10   1.416
C10:C11  1.390
C11:C12  1.391
C12:C13  1.392
C13:C14  1.404
C14:C15  1.392
C14-C16  1.505
C16-C17  1.533
C17-C18  1.525
C18-C19  1.525
C19-C20  1.533
C7-O21   1.423
O21-C4   1.436
C15:C10  1.394
C20-C13  1.505
C1-H22   1.089
C1-H23   1.089
C1-H24   1.089
C3-H25   1.089
C3-H26   1.090
C3-H27   1.090
C4-H28   1.094
C5-H29   1.089
C5-H30   1.089
C6-H31   1.091
C6-H32   1.087
C7-H33   1.095
C8-H34   1.089
C11-H35  1.082
C12-H36  1.083
C15-H37  1.083
C16-H38  1.090
C16-H39  1.095
C17-H40  1.092
C17-H41  1.093
C18-H42  1.095
C18-H43  1.092
C19-H44  1.092
C19-H45  1.093
C20-H46  1.095
C20-H47  1.091

angle       value (degrees)
C1-P2-C3    99.3
C1-P2-C4    99.1
C3-P2-C4    99.6
P2-C4-C5    113.0
P2-C4-O21   111.9
C5-C4-O21   106.5
C4-C5-C6    103.7
C5-C6-C7    101.8
C6-C7-C8    114.0
C6-C7-O21   104.2
C8-C7-O21   107.1
C7-C8-N9    127.6
C8-N9-C10   118.9
N9-C10-C11  121.0

### CP(C)[C@@H]1CC[C@@](F)(S)C1

bond     length (Å)
C1-P2    1.837
P2-C3    1.837
P2-C4    1.843
C4-C5    1.557
C5-C6    1.531
C6-C7    1.519
C7-F8    1.385
C7-S9    1.807
C7-C10   1.523
C10-C4   1.537
C1-H11   1.092
C1-H12   1.089
C1-H13   1.090
C3-H14   1.089
C3-H15   1.089
C3-H16   1.092
C4-H17   1.093
C5-H18   1.091
C5-H19   1.088
C6-H20   1.088
C6-H21   1.091
S9-H22   1.338
C10-H23  1.093
C10-H24  1.089

angle      value (degrees)
C1-P2-C3   99.0
C1-P2-C4   98.9
C3-P2-C4   99.3
P2-C4-C5   112.1
P2-C4-C10  111.9
C5-C4-C10  105.6
C4-C5-C6   105.9
C5-C6-C7   104.3
C6-C7-F8   110.6
C6-C7-S9   113.6
C6-C7-C10  103.4
F8-C7-S9   109.4
F8-C7-C10  111.1
S9-C7-C10  108.6

### CP(C)[C@@H]1CC[C@](F)(S)C1

bond     length (Å)
C1-P2    1.838
P2-C3    1.837
P2-C4    1.842
C4-C5    1.553
C5-C6    1.541
C6-C7    1.519
C7-F8    1.398
C7-S9    1.799
C7-C10   1.518
C10-C4   1.536
C1-H11   1.089
C1-H12   1.092
C1-H13   1.090
C3-H14   1.089
C3-H15   1.089
C3-H16   1.092
C4-H17   1.093
C5-H18   1.088
C5-H19   1.091
C6-H20   1.090
C6-H21   1.088
S9-H22   1.338
C10-H23  1.089
C10-H24  1.092

angle      value (degrees)
C1-P2-C3   99.0
C1-P2-C4   99.4
C3-P2-C4   98.9
P2-C4-C5   112.2
P2-C4-C10  112.5
C5-C4-C10  105.0
C4-C5-C6   106.3
C5-C6-C7   104.1
C6-C7-F8   107.8
C6-C7-S9   111.8
C6-C7-C10  103.9
F8-C7-S9   109.4
F8-C7-C10  107.1
S9-C7-C10  116.3

### CP(C)[C@@H]1CC[C@H](F)[C@H]1[Si](C)(C)CC=O

bond      length (Å)
C1-P2     1.836
P2-C3     1.837
P2-C4     1.850
C4-C5     1.539
C5-C6     1.527
C6-C7     1.515
C7-F8     1.404
C7-C9     1.528
C9-Si10   1.884
Si10-C11  1.869
Si10-C12  1.861
Si10-C13  1.893
C13-C14   1.492
C14=O15   1.212
C9-C4     1.562
C1-H16    1.090
C1-H17    1.090
C1-H18    1.089
C3-H19    1.091
C3-H20    1.089
C3-H21    1.090
C4-H22    1.097
C5-H23    1.090
C5-H24    1.088
C6-H25    1.092
C6-H26    1.088
C7-H27    1.090
C9-H28    1.095
C11-H29   1.091
C11-H30   1.091
C11-H31   1.091
C12-H32   1.090
C12-H33   1.091
C12-H34   1.091
C13-H35   1.092
C13-H36   1.092
C14-H37   1.103

angle       value (degrees)
C1-P2-C3    99.6
C1-P2-C4    102.0
C3-P2-C4    100.3
P2-C4-C5    118.4
P2-C4-C9    111.4
C5-C4-C9    105.6
C4-C5-C6    103.7
C5-C6-C7    102.9
C6-C7-F8    107.9
C6-C7-C9    105.3
F8-C7-C9    109.0
C7-C9-Si10  113.4
C7-C9-C4    105.3
Si10-C9-C4  113.6